Calculated bonds broken and formed (isolated molecules, 298.15 K, bond dissociation enthalpies in kJ/mol, ±2 kJ/mol):

COc1cc(OC(C)=O)nc([N+](=O)[O-])n1 + CCl -> C + CC(=O)Oc1cc(OCCl)nc([N+](=O)[O-])n1; broken H-C in COc1cc(OC(C)=O)nc([N+](=O)[O-])n1 417.9, C-Cl in CCl 349.7; formed H-C in C 438.0, C-Cl in CC(=O)Oc1cc(OCCl)nc([N+](=O)[O-])n1 343.9; ΔH 767.6 - 781.9 = -14.3 kJ/mol

C#CCOC(C)=N + N -> CC(=N)N + C#CCO; broken C-O in C#CCOC(C)=N 412.2, N-H in N 448.6; formed C-N in CC(=N)N 403.9, O-H in C#CCO 444.8; ΔH 860.8 - 848.7 = 12.1 kJ/mol